Calculated vibrations (isolated molecules, harmonic):

CC(=O)N(COC(=O)[C@]12CC[C@H](C(F)F)[C@@H]1CN[C@@H]2S)C(=O)O, C13H18F2N2O5S

Harmonic vibrations (cm^-1): 7, 34, 45, 50, 70, 82, 92, 95, 116, 121, 132, 155, 161, 188, 199, 204, 232, 249, 268, 284, 294, 339, 371, 399, 422, 426, 455, 470, 489, 500, 523, 543, 595, 600, 612, 642, 674, 678, 697, 739, 772, 786, 789, 814, 856, 880, 886, 901, 922, 941, 959, 974, 988, 1004, 1012, 1027, 1039, 1059, 1066, 1080, 1105, 1118, 1143, 1150, 1166, 1178, 1197, 1205, 1212, 1227, 1237, 1260, 1271, 1275, 1288, 1309, 1318, 1324, 1333, 1343, 1371, 1382, 1398, 1415, 1416, 1427, 1444, 1447, 1453, 1475, 1497, 1498, 1510, 1515, 1526, 1527, 1721, 1766, 1861, 2718, 3004, 3050, 3051, 3057, 3059, 3069, 3083, 3090, 3096, 3132, 3135, 3140, 3143, 3178, 3205, 3256, 3568
Zero-point energy: 202.1 kcal/mol
Entropy at 298.15 K (vibrations below 60 cm^-1 counted as 60): 651.9 J/(mol K)
Rotational constants (GHz): 0.328, 0.201, 0.143

CC(=O)N(COC(=O)[C@]12CC[C@@H](C(F)F)[C@H]1CN[C@@H]2S)C(=O)O, C13H18F2N2O5S

Harmonic vibrations (cm^-1): 15, 33, 38, 49, 56, 62, 84, 95, 99, 119, 121, 159, 176, 190, 218, 221, 239, 253, 266, 281, 319, 328, 355, 377, 409, 423, 432, 444, 489, 499, 556, 561, 582, 596, 612, 619, 665, 676, 690, 756, 773, 788, 810, 834, 844, 866, 889, 903, 927, 931, 955, 990, 1003, 1015, 1022, 1033, 1041, 1056, 1068, 1095, 1102, 1113, 1133, 1147, 1152, 1167, 1199, 1204, 1212, 1227, 1248, 1259, 1272, 1275, 1304, 1307, 1313, 1324, 1327, 1357, 1365, 1377, 1384, 1390, 1398, 1429, 1445, 1452, 1461, 1480, 1491, 1500, 1508, 1512, 1524, 1530, 1722, 1793, 1860, 2696, 3007, 3042, 3054, 3056, 3059, 3089, 3098, 3108, 3114, 3123, 3125, 3130, 3130, 3176, 3193, 3251, 3548
Zero-point energy: 202.0 kcal/mol
Entropy at 298.15 K (vibrations below 60 cm^-1 counted as 60): 658.4 J/(mol K)
Rotational constants (GHz): 0.439, 0.129, 0.112

COC(=O)c1nnn(C(=O)N([C@H](C)O)C2(OCS(N)(=O)=O)CC2)n1, C10H16N6O7S

Harmonic vibrations (cm^-1): 23, 26, 33, 54, 67, 89, 100, 106, 115, 122, 134, 153, 156, 179, 188, 201, 213, 225, 236, 248, 278, 292, 322, 332, 346, 350, 366, 393, 424, 468, 476, 484, 497, 504, 518, 550, 576, 614, 636, 649, 678, 691, 732, 765, 771, 778, 814, 825, 834, 856, 913, 942, 952, 961, 983, 1001, 1035, 1051, 1061, 1068, 1088, 1095, 1109, 1112, 1119, 1153, 1182, 1186, 1188, 1191, 1201, 1216, 1257, 1269, 1277, 1291, 1322, 1342, 1354, 1359, 1396, 1397, 1407, 1413, 1442, 1460, 1465, 1473, 1489, 1493, 1498, 1505, 1507, 1512, 1537, 1615, 1807, 1810, 3060, 3061, 3070, 3086, 3134, 3147, 3150, 3154, 3159, 3170, 3190, 3256, 3274, 3434, 3627, 3699
Zero-point energy: 189.7 kcal/mol
Entropy at 298.15 K (vibrations below 60 cm^-1 counted as 60): 675.2 J/(mol K)
Rotational constants (GHz): 0.366, 0.150, 0.127

C[C@]12CS[C@]1(OC(F)(F)F)NC[C@H]2/N=C\[C@@H]1CCCCN1, C13H20F3N3OS

Harmonic vibrations (cm^-1): 28, 42, 55, 76, 83, 94, 125, 140, 176, 189, 209, 227, 263, 266, 292, 308, 324, 338, 378, 388, 406, 409, 439, 463, 479, 495, 521, 530, 547, 584, 633, 636, 643, 679, 694, 727, 759, 786, 810, 824, 837, 850, 868, 882, 895, 906, 909, 930, 952, 961, 979, 997, 1004, 1011, 1014, 1037, 1062, 1067, 1077, 1116, 1132, 1144, 1166, 1176, 1184, 1192, 1196, 1206, 1231, 1237, 1259, 1264, 1268, 1290, 1298, 1304, 1322, 1329, 1361, 1372, 1386, 1390, 1394, 1399, 1405, 1415, 1424, 1478, 1479, 1487, 1491, 1495, 1498, 1505, 1508, 1514, 1697, 3016, 3017, 3028, 3030, 3030, 3038, 3049, 3070, 3078, 3084, 3090, 3092, 3096, 3104, 3105, 3143, 3166, 3176, 3494, 3542
Zero-point energy: 211.2 kcal/mol
Entropy at 298.15 K (vibrations below 60 cm^-1 counted as 60): 588.5 J/(mol K)
Rotational constants (GHz): 0.508, 0.179, 0.155

C[C@]12CS[C@]1(OC(F)(F)F)NC[C@@H]2/N=C/[C@H]1CCCCN1, C13H20F3N3OS

Harmonic vibrations (cm^-1): 18, 33, 40, 51, 74, 75, 113, 146, 172, 202, 210, 231, 240, 251, 265, 297, 314, 341, 360, 364, 390, 410, 432, 451, 460, 466, 482, 523, 540, 580, 598, 621, 631, 668, 690, 728, 760, 778, 782, 818, 828, 851, 865, 884, 890, 906, 927, 949, 956, 971, 975, 982, 997, 1027, 1039, 1054, 1072, 1074, 1100, 1134, 1144, 1150, 1161, 1163, 1176, 1185, 1208, 1228, 1241, 1248, 1263, 1279, 1285, 1292, 1309, 1318, 1332, 1343, 1363, 1366, 1371, 1384, 1390, 1404, 1409, 1422, 1428, 1475, 1476, 1489, 1491, 1493, 1500, 1504, 1506, 1518, 1718, 2983, 3017, 3019, 3021, 3029, 3038, 3049, 3061, 3069, 3075, 3081, 3092, 3093, 3098, 3124, 3140, 3164, 3173, 3480, 3575
Zero-point energy: 210.9 kcal/mol
Entropy at 298.15 K (vibrations below 60 cm^-1 counted as 60): 600.0 J/(mol K)
Rotational constants (GHz): 0.629, 0.123, 0.112

CO[C@](C)(O)Oc1ccccc1, C9H12O3

Harmonic vibrations (cm^-1): 28, 67, 92, 127, 146, 200, 214, 244, 263, 339, 370, 390, 419, 426, 517, 578, 618, 628, 658, 707, 759, 784, 850, 867, 923, 937, 968, 988, 1003, 1019, 1048, 1079, 1100, 1119, 1171, 1184, 1187, 1205, 1219, 1244, 1275, 1321, 1353, 1378, 1439, 1474, 1489, 1491, 1497, 1502, 1523, 1531, 1636, 1650, 3040, 3074, 3116, 3158, 3164, 3169, 3185, 3193, 3205, 3213, 3235, 3836
Zero-point energy: 124.1 kcal/mol
Entropy at 298.15 K (vibrations below 60 cm^-1 counted as 60): 448.7 J/(mol K)
Rotational constants (GHz): 1.947, 0.602, 0.557